## Computed isomers (gas phase, 298.15 K, machine-learned potential, ±0.2 kcal/mol)

### C6H12O2

isomer: relative enthalpy (kcal/mol)
- CC(C)/C=C/COO: 0.0
- CC(C)/C=C\COO: 1.2

### C9H13NO

- C#C[C@H](C=C)OC/C=C/CN: 0.0
- C#C[C@H](C=C)OC/C=C\CN: 0.8